## Calculated electron affinities of radicals (gas phase, 298.15 K, ±0.5 kcal/mol)

radical,anion,electron affinity (kcal/mol)
CP(C)C(Br)CB([O])O,CP(C)C(Br)CB([O-])O,80.7